## Proton affinities of O=C(O)Cc1ccn[nH]1, calculated (isolated molecules, 298.15 K, ±2 kJ/mol)

| ion formed | atom | proton affinity (kJ/mol) |
| --- | --- | --- |
| O=C(O)Cc1cc[nH+][nH]1 | N | 928 |
| OC(=[OH+])Cc1ccn[nH]1 | O | 797 |